## Computed isomers (isolated molecules, 298.15 K)

### C4H6F3NO3S (±0.01 eV)

isomer	enthalpy above the lowest of these (eV)
C[S@](=O)C/C(=N\O)OC(F)(F)F	0.000
C[S@](=O)C/C(=N/O)OC(F)(F)F	0.081

### C10H14S (±0.02 eV)

isomer	enthalpy above the lowest of these (eV)
CC(C)(C)c1cccc(S)c1	0.000
CCSCc1ccc(C)cc1	0.078
CSc1ccc(C(C)C)cc1	0.140
CCc1cccc(CCS)c1	0.030
CSCCc1cccc(C)c1	0.115
C=Cc1ccc(C(C)(C)C)s1	0.591
CC(C)(C)c1ccc(S)cc1	0.009
CC(C)c1ccc(C2CC2)s1	1.076
CCCc1cccc(SC)c1	0.133
CCCCc1cccc(S)c1	0.081
CC(C)c1cccc(CS)c1	0.036
CCc1ccc(C2CCC2)s1	1.026

### C7H10N2 (±0.018 eV)

isomer	enthalpy above the lowest of these (eV)
Cc1ncccc1CN	0.000
c1cc2c([nH]1)CCNC2	0.305
CN(C)/C=C/C=C\C#N	1.273
C=Cc1ccc(CN)[nH]1	0.549
N#CCC(=N)C1CCC1	1.215
CN(C)C#CCCC#N	2.408

### C6H9BrN2O2S (±0.02 eV)

isomer	enthalpy above the lowest of these (eV)
NCCS(=O)(=O)c1cc(Br)c[nH]1	0.000
CO[C@]12S[C@H]1N[C@@H](Br)N2C(C)=O	0.134
OCCOCCc1nnsc1Br	0.956

### C3H5NO4 (±0.016 eV)

isomer	enthalpy above the lowest of these (eV)
NC(=O)[C@H]1OCOO1	2.324
O=CCOC[N+](=O)[O-]	3.198
O=[N+]([O-])[C@H]1COCO1	3.013
COC(=O)C[N+](=O)[O-]	2.282
CC(=O)ONC(=O)O	0.000
CC(=O)[C@H](O)[N+](=O)[O-]	2.358

### C12H8N4O3 (±0.04 eV)

isomer	enthalpy above the lowest of these (eV)
C=Cc1cccc(C(=O)c2ccnnc2[N+](=O)[O-])n1	2.744
N#Cc1ccnc(C(=O)Oc2ccnc(NO)c2)c1	0.000

### C5H9BrN2O2 (±0.009 eV)

isomer	enthalpy above the lowest of these (eV)
O=[N+]([O-])[C@H]1CCC[C@H](Br)N1	0.000
O=[N+]([O-])[C@H]1CCC[C@@H](Br)N1	0.002

### C12H10ClNO2 (±0.03 eV)

isomer	enthalpy above the lowest of these (eV)
CC#C/C=N\OC(=O)Cc1ccc(Cl)cc1	0.983
O/N=C(/Cc1ccc(Cl)cc1)c1ccco1	0.000